**Isomers, calculated (gas phase, 298.15 K)**

C4H10BNO3 (±0.8 kJ/mol):

| isomer | ΔH relative to the lowest isomer listed (kJ/mol) |
| --- | --- |
| NC/C=C(/O)CB(O)O | 12 |
| NC/C=C(\O)CB(O)O | 0 |

C7H9F3O2 (±0.9 kJ/mol):

| isomer | ΔH relative to the lowest isomer listed (kJ/mol) |
| --- | --- |
| FC(F)(F)O[C@@H]1O[C@@H]1C1CCC1 | 4 |
| FC(F)(F)O[C@@H]1O[C@H]1C1CCC1 | 0 |

C14H20O3 (±1.1 kJ/mol):

| isomer | ΔH relative to the lowest isomer listed (kJ/mol) |
| --- | --- |
| C[C@@H]([C@@H]1CCCOC1)[C@H](O)c1ccccc1O | 17 |
| C[C@@H]([C@H]1CCCOC1)[C@H](O)c1ccccc1O | 12 |
| C[C@@H]([C@H]1CCCOC1)[C@@H](O)c1ccccc1O | 5 |
| C[C@@H]([C@@H]1CCCOC1)[C@@H](O)c1ccccc1O | 0 |

C6H11NO3 (±0.8 kJ/mol):

| isomer | ΔH relative to the lowest isomer listed (kJ/mol) |
| --- | --- |
| COC[C@@H]1NC(=O)[C@@H]1CO | 2 |
| COC[C@@H]1NC(=O)[C@H]1CO | 0 |

C7H15NO2Si (±0.9 kJ/mol):

| isomer | ΔH relative to the lowest isomer listed (kJ/mol) |
| --- | --- |
| C/N=C(/C[Si](C)(C)C)C(=O)O | 30 |
| C/N=C(\C[Si](C)(C)C)C(=O)O | 0 |

C7H9BrS2 (±1.9 kJ/mol):

| isomer | ΔH relative to the lowest isomer listed (kJ/mol) |
| --- | --- |
| C#C[C@@]1(Br)CCSC[C@H]1S | 143 |
| CSC[C@@H](Br)c1cccs1 | 5 |
| S[C@@H](Br)CCc1cccs1 | 0 |

C7H10N2O3 (±0.9 kJ/mol):

| isomer | ΔH relative to the lowest isomer listed (kJ/mol) |
| --- | --- |
| C=C[C@@H](N/C=C/C(C)=O)[N+](=O)[O-] | 18 |
| C=C[C@@H](N/C=C\C(C)=O)[N+](=O)[O-] | 0 |

C12H16F2Si (±1 kJ/mol):

| isomer | ΔH relative to the lowest isomer listed (kJ/mol) |
| --- | --- |
| C[Si](C)(C)/C=C\c1cccc(C(F)F)c1 | 11 |
| C[Si](C)(C)/C=C/c1cccc(C(F)F)c1 | 0 |